**Enthalpies of isomers, calculated (gas phase, 298.15 K)**

C14H13N3O3 (±0.3 kcal/mol)

| isomer | enthalpy above the lowest of these (kcal/mol) |
| --- | --- |
| C(#C[C@H]1COCC[C@@H]2c3conc3C[C@@H]12)c1ncon1 | 0.0 |
| C(#C[C@H]1COCC[C@H]2c3conc3C[C@H]12)c1ncon1 | 0.3 |
| C(#C[C@H]1COCC[C@@H]2c3conc3C[C@H]12)c1ncon1 | 1.0 |
| C(#C[C@H]1COCC[C@H]2c3conc3C[C@@H]12)c1ncon1 | 1.8 |

C8H16BNO4S2 (±0.3 kcal/mol)

| isomer | enthalpy above the lowest of these (kcal/mol) |
| --- | --- |
| CCN1C[C@H](CB(O)O)[C@](S)(C(=O)OC)S1 | 0.0 |
| CCN1C[C@H](CB(O)O)[C@@](S)(C(=O)OC)S1 | 0.9 |

C7H12N2O (±0.2 kcal/mol)

| isomer | enthalpy above the lowest of these (kcal/mol) |
| --- | --- |
| C=C[C@H](N)N/C=C\[C@H]1CO1 | 0.0 |
| C=C[C@H](N)N/C=C\[C@@H]1CO1 | 0.5 |
| C=C[C@H](N)N/C=C/[C@@H]1CO1 | 1.4 |
| C=C[C@H](N)N/C=C/[C@H]1CO1 | 1.8 |

C15H12O3 (±0.8 kcal/mol)

| isomer | enthalpy above the lowest of these (kcal/mol) |
| --- | --- |
| O=C(O)CC(=O)c1cccc(-c2ccccc2)c1 | 0.0 |
| O=C(CC(=O)c1ccccc1)Oc1ccccc1 | 14.2 |
| O=C=C(COc1ccccc1)Oc1ccccc1 | 66.2 |

C8H11ClO (±0.2 kcal/mol)

| isomer | enthalpy above the lowest of these (kcal/mol) |
| --- | --- |
| C=CC/C=C\OCC(=C)Cl | 0.0 |
| C=CC/C=C/OCC(=C)Cl | 0.1 |

C9H9ClO2S (±0.2 kcal/mol)

| isomer | enthalpy above the lowest of these (kcal/mol) |
| --- | --- |
| O=C1OC[C@H](c2cccs2)[C@H]1CCl | 0.0 |
| O=C1OC[C@H](c2cccs2)[C@@H]1CCl | 0.4 |